# Reaction enthalpies from bond strengths (calculated, isolated molecules, 298.15 K, bond dissociation enthalpies in kJ/mol, from a machine-learned potential, ±2 kJ/mol)

CC(=O)Nc1nc(C(F)(F)F)c[nH]1 + O -> OC(F)(F)F + CC(=O)Nc1ncc[nH]1: ΔH 9.8 kJ/mol
  broken: C-C in CC(=O)Nc1nc(C(F)(F)F)c[nH]1 487.2, O-H in O 496.4
  formed: C-O in OC(F)(F)F 479.6, C-H in CC(=O)Nc1ncc[nH]1 494.2